Computed bond lengths and angles (gas phase, atoms numbered as in the SMILES, hydrogens last)

C#CCNCC(F)(F)F:

bond,length (Å)
C1#C2,1.206
C2-C3,1.472
C3-N4,1.458
N4-C5,1.448
C5-C6,1.507
C6-F7,1.338
C6-F8,1.342
C6-F9,1.331
C1-H10,1.062
C3-H11,1.089
C3-H12,1.090
N4-H13,1.012
C5-H14,1.095
C5-H15,1.090

angle,value (degrees)
C1-C2-C3,176.9
C2-C3-N4,114.4
C3-N4-C5,112.5
N4-C5-C6,110.0
C5-C6-F7,110.5
C5-C6-F8,111.1
C5-C6-F9,112.8
F7-C6-F8,107.3
F7-C6-F9,107.5
F8-C6-F9,107.3

C#CCNCC=O:

bond,length (Å)
C1#C2,1.206
C2-C3,1.473
C3-N4,1.453
N4-C5,1.442
C5-C6,1.500
C6=O7,1.206
C1-H8,1.062
C3-H9,1.091
C3-H10,1.089
N4-H11,1.012
C5-H12,1.103
C5-H13,1.094
C6-H14,1.103

angle,value (degrees)
C1-C2-C3,177.4
C2-C3-N4,114.6
C3-N4-C5,113.9
N4-C5-C6,111.4
C5-C6-O7,123.6

C#CCNCCC:

bond,length (Å)
C1#C2,1.206
C2-C3,1.473
C3-N4,1.456
N4-C5,1.457
C5-C6,1.517
C6-C7,1.521
C1-H8,1.061
C3-H9,1.091
C3-H10,1.089
N4-H11,1.013
C5-H12,1.098
C5-H13,1.093
C6-H14,1.091
C6-H15,1.093
C7-H16,1.088
C7-H17,1.090
C7-H18,1.090

angle,value (degrees)
C1-C2-C3,177.3
C2-C3-N4,114.8
C3-N4-C5,113.2
N4-C5-C6,110.7
C5-C6-C7,112.0

C#CCNCF:

bond,length (Å)
C1#C2,1.204
C2-C3,1.461
C3-N4,1.460
N4-C5,1.405
C5-F6,1.410
C1-H7,1.061
C3-H8,1.093
C3-H9,1.091
N4-H10,1.010
C5-H11,1.086
C5-H12,1.088

angle,value (degrees)
C1-C2-C3,178.4
C2-C3-N4,110.6
C3-N4-C5,114.5
N4-C5-F6,113.1